**Conformers, computed (isolated molecules, atoms numbered as in the SMILES, hydrogens last, ±0.4 kJ/mol)**

**CN[C@H](Cl)OC(=O)c1cccc(C)c1SC**

conformer	shape	energy above the lowest (kJ/mol)
1	C1-N2-C3-Cl4 -64°; N2-C3-O5-C6 -152°; C3-O5-C6-O7 6°; O5-C6-C8-C9 52°; C12-C14-S15-C16 94°	0.00
2	C1-N2-C3-Cl4 -64°; N2-C3-O5-C6 -154°; C3-O5-C6-O7 2°; O5-C6-C8-C9 -39°; C12-C14-S15-C16 146°	1.23
3	C1-N2-C3-Cl4 59°; N2-C3-O5-C6 -154°; C3-O5-C6-O7 5°; O5-C6-C8-C9 49°; C12-C14-S15-C16 95°	1.56
4	C1-N2-C3-Cl4 -64°; N2-C3-O5-C6 -152°; C3-O5-C6-O7 0°; O5-C6-C8-C9 -46°; C12-C14-S15-C16 -94°	2.60
5	C1-N2-C3-Cl4 56°; N2-C3-O5-C6 -154°; C3-O5-C6-O7 -4°; O5-C6-C8-C9 109°; C12-C14-S15-C16 -87°	3.71

**CN[C@H](Cl)c1nc2nncnc2nc1CCCO**

conformer	shape	energy above the lowest (kJ/mol)
1	C1-N2-C3-Cl4 -61°; N2-C3-C5-N6 26°; N13-C14-C15-C16 -97°; C14-C15-C16-C17 -159°; C15-C16-C17-O18 67°	0.00
2	C1-N2-C3-Cl4 -59°; N2-C3-C5-N6 27°; N13-C14-C15-C16 6°; C14-C15-C16-C17 -178°; C15-C16-C17-O18 -59°	5.28
3	C1-N2-C3-Cl4 -59°; N2-C3-C5-N6 26°; N13-C14-C15-C16 5°; C14-C15-C16-C17 179°; C15-C16-C17-O18 -59°	5.47
4	C1-N2-C3-Cl4 -59°; N2-C3-C5-N6 26°; N13-C14-C15-C16 -96°; C14-C15-C16-C17 67°; C15-C16-C17-O18 178°	7.95

**CNC(F)(F)[C@]1(OC)NC[C@](O)(CCO)N1**

conformer	shape	energy above the lowest (kJ/mol)
1	C1-N2-C3-F4 63°; N2-C3-C6-O7 54°; C3-C6-O7-C8 176°; C10-C11-O12-H27 86°; C10-C11-C13-C14 -174°; hydrogen bond N16-H···O15 2.08 Å	0.00
2	C1-N2-C3-F4 65°; N2-C3-C6-O7 50°; C3-C6-O7-C8 72°; C10-C11-O12-H27 50°; C10-C11-C13-C14 176°; hydrogen bond O15-H···N16 2.21 Å	12.71
3	C1-N2-C3-F4 61°; N2-C3-C6-O7 163°; C3-C6-O7-C8 59°; C10-C11-O12-H27 72°; C10-C11-C13-C14 69°; hydrogen bond O12-H···O7 2.14 Å	13.02
4	C1-N2-C3-F4 60°; N2-C3-C6-O7 156°; C3-C6-O7-C8 63°; C10-C11-O12-H27 113°; C10-C11-C13-C14 -167°; hydrogen bond N16-H···O15 2.15 Å	16.62
5	C1-N2-C3-F4 69°; N2-C3-C6-O7 -44°; C3-C6-O7-C8 -66°; C10-C11-O12-H27 71°; C10-C11-C13-C14 69°; hydrogen bond O12-H···O7 2.14 Å; hydrogen bond O15-H···O12 1.97 Å	20.42

**CNC(F)(F)[C@]1(OC)NC[C@@](O)(CCO)N1**

conformer	shape	energy above the lowest (kJ/mol)
1	C1-N2-C3-F4 55°; N2-C3-C6-O7 -170°; C3-C6-O7-C8 -64°; C10-C11-O12-H27 -155°; C10-C11-C13-C14 -63°; hydrogen bond O15-H···O12 2.01 Å	0.00
2	C1-N2-C3-F4 51°; N2-C3-C6-O7 -49°; C3-C6-O7-C8 -71°; C10-C11-O12-H27 -127°; C10-C11-C13-C14 -67°; hydrogen bond O15-H···O12 1.97 Å	2.56
3	C1-N2-C3-F4 57°; N2-C3-C6-O7 66°; C3-C6-O7-C8 175°; C10-C11-O12-H27 -65°; C10-C11-C13-C14 -66°; hydrogen bond O15-H···O12 1.97 Å	2.89
4	C1-N2-C3-F4 48°; N2-C3-C6-O7 -46°; C3-C6-O7-C8 -71°; C10-C11-O12-H27 -105°; C10-C11-C13-C14 -178°	5.40
5	C1-N2-C3-F4 -62°; N2-C3-C6-O7 166°; C3-C6-O7-C8 58°; C10-C11-O12-H27 -88°; C10-C11-C13-C14 66°; hydrogen bond O12-H···N2 2.14 Å; hydrogen bond N16-H···O15 2.04 Å	14.33